## Reaction thermochemistry, computed (gas phase, 298.15 K, machine-learned potential, ±3 kJ/mol)

reaction	type	heat of reaction (kJ/mol)
C#CC(OC(=O)CS)C(C)Cl -> C#CC(C=C)OC(=O)CS + Cl	reverse of the addition of hydrogen chloride to the C=C bond	73
C#CC(C=C)OC(=O)C(S)Cl + Cl -> C#CC(C=C)OC(=O)CS + ClCl	reverse of the chlorination of a saturated carbon	105
C#CC(C=C)OC(C)=O + CS -> C#CC(C=C)OC(=O)CS + C	reverse of the exchange of groups with methane	-4
C#CC(OC(=O)CS)C(C)O -> C#CC(C=C)OC(=O)CS + O	reverse of the addition of water to the C=C bond	60
C#CC(CCO)OC(=O)CS -> C#CC(C=C)OC(=O)CS + O	reverse of the addition of water to the C=C bond	54
C#CC(CC)OC(=O)CS -> C#CC(C=C)OC(=O)CS + [H][H]	reverse of the hydrogenation of the C=C bond	137
C#CC(CCBr)OC(=O)CS -> C#CC(C=C)OC(=O)CS + Br	reverse of the addition of hydrogen bromide to the C=C bond	78
C#C + C=CC(C)OC(=O)CS -> C#CC(C=C)OC(=O)CS + C	reverse of the exchange of groups with methane	-6
C#CC(CCO)OC(C)=O -> C#CC(C=C)OC(C)=O + O	reverse of the addition of water to the C=C bond	44
C#CC(OC(C)=O)C(C)Br -> C#CC(C=C)OC(C)=O + Br	reverse of the addition of hydrogen bromide to the C=C bond	83
C#CC(OC(C)=O)C(Br)CBr -> C#CC(C=C)OC(C)=O + BrBr	reverse of the addition of bromine to the C=C bond	122
C#CC(Cl)(C=C)OC(C)=O + Cl -> C#CC(C=C)OC(C)=O + ClCl	reverse of the chlorination of a saturated carbon	103
C=CC(C=C)OC(C)=O -> C#CC(C=C)OC(C)=O + [H][H]	reverse of the hydrogenation of the C#C bond to C=C	182
C#CC(CC)OC(C)=O -> C#CC(C=C)OC(C)=O + [H][H]	reverse of the hydrogenation of the C=C bond	137
C#CC(OC(C)=O)C(C)O -> C#CC(C=C)OC(C)=O + O	reverse of the addition of water to the C=C bond	61
C#CC(OC(C)=O)C1CC=CCC1 -> C#CC(C=C)OC(C)=O + C=CC=C	reverse of the Diels-Alder reaction with 1,3-butadiene	176
C=CCC(=O)OC(C#CC)C=C -> C#CCC(=O)OC(C#CC)C=C + [H][H]	reverse of the hydrogenation of the C#C bond to C=C	177
C#CC + C#CCC(=O)OC(C)C=C -> C#CCC(=O)OC(C#CC)C=C + C	reverse of the exchange of groups with methane	-7
C#CCC(=O)OC(C=C)C=CC -> C#CCC(=O)OC(C#CC)C=C + [H][H]	reverse of the hydrogenation of the C#C bond to C=C	174
C#CCC(=O)OC(C#CC)CCBr -> C#CCC(=O)OC(C#CC)C=C + Br	reverse of the addition of hydrogen bromide to the C=C bond	82
C#CCC(=O)OC(C)C#CC + C=C -> C#CCC(=O)OC(C#CC)C=C + C	reverse of the exchange of groups with methane	-12
C#CCC(=O)OC(C#CC)C1CC=CCC1 -> C#CCC(=O)OC(C#CC)C=C + C=CC=C	reverse of the Diels-Alder reaction with 1,3-butadiene	177
C#CCC(=O)OC(C#CC)C(C)Br -> C#CCC(=O)OC(C#CC)C=C + Br	reverse of the addition of hydrogen bromide to the C=C bond	84
C#CCC(=O)OC(C#CC)CC -> C#CCC(=O)OC(C#CC)C=C + [H][H]	reverse of the hydrogenation of the C=C bond	136
C#CCC(=O)OC(c1ccc(C#N)cc1)C1CC=CCC1 -> C#CCC(=O)OC(C=C)c1ccc(C#N)cc1 + C=CC=C	reverse of the Diels-Alder reaction with 1,3-butadiene	175
C#CCC(=O)OC(c1ccc(C#N)cc1)C(Br)CBr -> C#CCC(=O)OC(C=C)c1ccc(C#N)cc1 + BrBr	reverse of the addition of bromine to the C=C bond	122
C#CCC(=O)OC(c1ccc(C#N)cc1)C(C)Br -> C#CCC(=O)OC(C=C)c1ccc(C#N)cc1 + Br	reverse of the addition of hydrogen bromide to the C=C bond	82
C#CCC(=O)OC(C=C)c1ccc(C(N)=O)cc1 -> C#CCC(=O)OC(C=C)c1ccc(C#N)cc1 + O	reverse of the addition of water to the C≡N bond	73
C#CC(Cl)C(=O)OC(C=C)c1ccc(C#N)cc1 + Cl -> C#CCC(=O)OC(C=C)c1ccc(C#N)cc1 + ClCl	reverse of the chlorination of a saturated carbon	94
C#CCC(=O)OC(c1ccc(C#N)cc1)C(C)Cl -> C#CCC(=O)OC(C=C)c1ccc(C#N)cc1 + Cl	reverse of the addition of hydrogen chloride to the C=C bond	74
C#CCC(=O)OC(CCCl)c1ccc(C#N)cc1 -> C#CCC(=O)OC(C=C)c1ccc(C#N)cc1 + Cl	reverse of the addition of hydrogen chloride to the C=C bond	67
C#CCC(=O)O + C=CC(O)c1ccc(C#N)cc1 -> C#CCC(=O)OC(C=C)c1ccc(C#N)cc1 + O	reverse of the hydrolysis of the C(=O)-O bond	-14
C#CCC(=O)OCCCBr -> C#CCC(=O)OCC=C + Br	reverse of the addition of hydrogen bromide to the C=C bond	77
C=CCOC(=O)CC=C -> C#CCC(=O)OCC=C + [H][H]	reverse of the hydrogenation of the C#C bond to C=C	177
C#CCC(=O)OCC(C)Br -> C#CCC(=O)OCC=C + Br	reverse of the addition of hydrogen bromide to the C=C bond	85
C#CCC(=O)OCC(C)O -> C#CCC(=O)OCC=C + O	reverse of the addition of water to the C=C bond	62
C#CCC(=O)OCC(C)Cl -> C#CCC(=O)OCC=C + Cl	reverse of the addition of hydrogen chloride to the C=C bond	76
C#CCC(=O)O + C=CCO -> C#CCC(=O)OCC=C + O	reverse of the hydrolysis of the C(=O)-O bond	-17
C#C + C=CCOC(=O)CC -> C#CCC(=O)OCC=C + C	reverse of the exchange of groups with methane	-15
C#CC(Cl)C(=O)OCC=C + Cl -> C#CCC(=O)OCC=C + ClCl	reverse of the chlorination of a saturated carbon	93
C#CCC(OC(=O)CC)C(C)O -> C#CCC(C=C)OC(=O)CC + O	reverse of the addition of water to the C=C bond	55
C#CCC(CCO)OC(=O)CC -> C#CCC(C=C)OC(=O)CC + O	reverse of the addition of water to the C=C bond	52
C#CCC(C=C)OC(=O)CCCl + Cl -> C#CCC(C=C)OC(=O)CC + ClCl	reverse of the chlorination of a saturated carbon	115
C#CCC(OC(=O)CC)C(Br)CBr -> C#CCC(C=C)OC(=O)CC + BrBr	reverse of the addition of bromine to the C=C bond	126
C#CCC(CCCl)OC(=O)CC -> C#CCC(C=C)OC(=O)CC + Cl	reverse of the addition of hydrogen chloride to the C=C bond	68
C#CCC(CCBr)OC(=O)CC -> C#CCC(C=C)OC(=O)CC + Br	reverse of the addition of hydrogen bromide to the C=C bond	79
C=CCC(C=C)OC(=O)CC -> C#CCC(C=C)OC(=O)CC + [H][H]	reverse of the hydrogenation of the C#C bond to C=C	169
C#CCC(CC)OC(=O)CC -> C#CCC(C=C)OC(=O)CC + [H][H]	reverse of the hydrogenation of the C=C bond	135
C=CC(Br)OC(=O)CC#CCCl + Cl -> C=CC(Br)OC(=O)CC#CC + ClCl	reverse of the chlorination of a saturated carbon	102
CC#CCC(=O)OC(Br)CCCl -> C=CC(Br)OC(=O)CC#CC + Cl	reverse of the addition of hydrogen chloride to the C=C bond	71
C=CC(Br)OC(=O)CC=CC -> C=CC(Br)OC(=O)CC#CC + [H][H]	reverse of the hydrogenation of the C#C bond to C=C	168
C=CC(Cl)OC(=O)CC#CC + Br -> C=CC(Br)OC(=O)CC#CC + Cl	reverse of the exchange of bromine for chlorine	-7
C=CC + CC#CCC(=O)OCBr -> C=CC(Br)OC(=O)CC#CC + C	reverse of the exchange of groups with methane	-24
CC#CCC(=O)OC(Br)C(Br)CBr -> C=CC(Br)OC(=O)CC#CC + BrBr	reverse of the addition of bromine to the C=C bond	116
CC#CCC(=O)OC(Br)CCBr -> C=CC(Br)OC(=O)CC#CC + Br	reverse of the addition of hydrogen bromide to the C=C bond	77
CC#CCC(=O)OC(Br)C(C)Cl -> C=CC(Br)OC(=O)CC#CC + Cl	reverse of the addition of hydrogen chloride to the C=C bond	73
O=CCC(=O)OC(Br)CCBr -> C=CC(Br)OC(=O)CC=O + Br	reverse of the addition of hydrogen bromide to the C=C bond	80
C=CC(Br)OC(C)=O + CC=O -> C=CC(Br)OC(=O)CC=O + C	reverse of the exchange of groups with methane	4
C=CC(Br)OC(=O)C(Cl)C=O + Cl -> C=CC(Br)OC(=O)CC=O + ClCl	reverse of the chlorination of a saturated carbon	95
C=CC(Br)OC(=O)CCO -> C=CC(Br)OC(=O)CC=O + [H][H]	reverse of the hydrogenation of the C=O bond	85
C=CC(Cl)OC(=O)CC=O + Br -> C=CC(Br)OC(=O)CC=O + Cl	reverse of the exchange of bromine for chlorine	-8
C=CC(Br)OC(=O)CC(O)O -> C=CC(Br)OC(=O)CC=O + O	reverse of the hydration of the carbonyl group	47
C=CC(Br)OC(=O)CC=NO + O -> C=CC(Br)OC(=O)CC=O + NO	reverse of the oxime formation	62
C=CC(Br)OC(=O)CC(=O)O + O -> C=CC(Br)OC(=O)CC=O + OO	reverse of the oxidation of the C(=O)-H group with hydrogen peroxide	368